Computed bonds broken and formed (gas phase, 298.15 K, bond dissociation enthalpies in kcal/mol, machine-learned potential, ±0.4 kcal/mol):

ONc1nnsn1 + hydrogen, [H][H] -> Nc1nnsn1 + water, O; broken N-O in ONc1nnsn1 53.9, H-H in hydrogen, [H][H] 104.1; formed N-H in Nc1nnsn1 99.0, O-H in water, O 118.6; ΔH 158.0 - 217.6 = -59.6 kcal/mol